**Proton affinities, computed (gas phase, 298.15 K, ±0.5 kcal/mol)**

Clc1cnccn1

| ion formed | atom | proton affinity (kcal/mol) |
| --- | --- | --- |
| Clc1c[nH+]ccn1 | N | 204.6 |
| Clc1cncc[nH+]1 | N | 203.5 |

Fc1cnc(Br)cn1

| ion formed | atom | proton affinity (kcal/mol) |
| --- | --- | --- |
| Fc1c[nH+]c(Br)cn1 | N | 198.7 |
| Fc1cnc(Br)c[nH+]1 | N | 194.7 |

Fc1cnc(Cl)cn1

| ion formed | atom | proton affinity (kcal/mol) |
| --- | --- | --- |
| Fc1c[nH+]c(Cl)cn1 | N | 197.4 |
| Fc1cnc(Cl)c[nH+]1 | N | 194.0 |

Fc1cnc(F)cn1

| ion formed | atom | proton affinity (kcal/mol) |
| --- | --- | --- |
| Fc1c[nH+]c(F)cn1 | N | 192.2 |

Fc1cnc(S)cn1

| ion formed | atom | proton affinity (kcal/mol) |
| --- | --- | --- |
| Fc1c[nH+]c(S)cn1 | N | 202.7 |
| Fc1cnc(S)c[nH+]1 | N | 199.6 |
| Fc1cnc([SH2+])cn1 | S | 177.3 |